**Bond dissociation enthalpy by substituent, computed (gas phase, 298.15 K, ±0.5 kcal/mol)**

{"substituent": "methylsulfonyl", "molecule": "CS(=O)(=O)CNCC1CC1", "product": "CS(=O)(=O)CN[CH]C1CC1 + [H]", "bond_dissociation_enthalpy_kcal_per_mol": 90.4}
{"substituent": "acetamido", "molecule": "CC(=O)NCNCC1CC1", "product": "CC(=O)NCN[CH]C1CC1 + [H]", "bond_dissociation_enthalpy_kcal_per_mol": 90.4}
{"substituent": "H", "molecule": "CNCC1CC1", "product": "CN[CH]C1CC1 + [H]", "bond_dissociation_enthalpy_kcal_per_mol": 91.0}
{"substituent": "cyclopropyl", "molecule": "C1CC1CNCC1CC1", "product": "[CH](NCC1CC1)C1CC1 + [H]", "bond_dissociation_enthalpy_kcal_per_mol": 91.0}
{"substituent": "aminomethyl", "molecule": "NCCNCC1CC1", "product": "NCCN[CH]C1CC1 + [H]", "bond_dissociation_enthalpy_kcal_per_mol": 91.1}
{"substituent": "amino", "molecule": "NCNCC1CC1", "product": "NCN[CH]C1CC1 + [H]", "bond_dissociation_enthalpy_kcal_per_mol": 91.2}
{"substituent": "benzyl", "molecule": "c1ccc(CCNCC2CC2)cc1", "product": "[CH](NCCc1ccccc1)C1CC1 + [H]", "bond_dissociation_enthalpy_kcal_per_mol": 91.3}
{"substituent": "formyl", "molecule": "O=CCNCC1CC1", "product": "O=CCN[CH]C1CC1 + [H]", "bond_dissociation_enthalpy_kcal_per_mol": 91.4}
{"substituent": "vinyl", "molecule": "C=CCNCC1CC1", "product": "C=CCN[CH]C1CC1 + [H]", "bond_dissociation_enthalpy_kcal_per_mol": 91.4}
{"substituent": "phenyl", "molecule": "c1ccc(CNCC2CC2)cc1", "product": "[CH](NCc1ccccc1)C1CC1 + [H]", "bond_dissociation_enthalpy_kcal_per_mol": 91.4}
{"substituent": "tert-butyl", "molecule": "CC(C)(C)CNCC1CC1", "product": "CC(C)(C)CN[CH]C1CC1 + [H]", "bond_dissociation_enthalpy_kcal_per_mol": 91.4}
{"substituent": "mercapto", "molecule": "SCNCC1CC1", "product": "SCN[CH]C1CC1 + [H]", "bond_dissociation_enthalpy_kcal_per_mol": 91.7}
{"substituent": "trifluoromethyl", "molecule": "FC(F)(F)CNCC1CC1", "product": "FC(F)(F)CN[CH]C1CC1 + [H]", "bond_dissociation_enthalpy_kcal_per_mol": 91.8}
{"substituent": "hydroxymethyl", "molecule": "OCCNCC1CC1", "product": "OCCN[CH]C1CC1 + [H]", "bond_dissociation_enthalpy_kcal_per_mol": 91.9}
{"substituent": "methoxy", "molecule": "COCNCC1CC1", "product": "COCN[CH]C1CC1 + [H]", "bond_dissociation_enthalpy_kcal_per_mol": 92.1}
{"substituent": "methoxycarbonyl", "molecule": "COC(=O)CNCC1CC1", "product": "COC(=O)CN[CH]C1CC1 + [H]", "bond_dissociation_enthalpy_kcal_per_mol": 92.2}
{"substituent": "ethynyl", "molecule": "C#CCNCC1CC1", "product": "C#CCN[CH]C1CC1 + [H]", "bond_dissociation_enthalpy_kcal_per_mol": 92.9}
{"substituent": "cyano", "molecule": "N#CCNCC1CC1", "product": "N#CCN[CH]C1CC1 + [H]", "bond_dissociation_enthalpy_kcal_per_mol": 93.0}
{"substituent": "chloro", "molecule": "ClCNCC1CC1", "product": "ClCN[CH]C1CC1 + [H]", "bond_dissociation_enthalpy_kcal_per_mol": 93.2}
{"substituent": "fluoro", "molecule": "FCNCC1CC1", "product": "FCN[CH]C1CC1 + [H]", "bond_dissociation_enthalpy_kcal_per_mol": 93.7}